**Conformers (calculated, gas phase, atoms numbered as in the SMILES, hydrogens last, ±0.004 eV)**

O=S(=O)(OCB(O)O)c1ccccc1:

conformer: shape | energy above the lowest (eV)
- 1: O1-S2-O4-C5 -178°; S2-O4-C5-B6 88°; O4-C5-B6-O7 -37°; C5-B6-O7-H17 -6°; C5-B6-O8-H18 176°; hydrogen bond O7-H···O3 1.89 Å | 0.000
- 2: O1-S2-O4-C5 174°; S2-O4-C5-B6 -171°; O4-C5-B6-O7 4°; C5-B6-O7-H17 0°; C5-B6-O8-H18 -179° | 0.011
- 3: O1-S2-O4-C5 46°; S2-O4-C5-B6 -91°; O4-C5-B6-O7 40°; C5-B6-O7-H17 5°; C5-B6-O8-H18 6°; hydrogen bond O7-H···O1 1.91 Å | 0.159
- 4: O1-S2-O4-C5 40°; S2-O4-C5-B6 -93°; O4-C5-B6-O7 176°; C5-B6-O7-H17 -4°; C5-B6-O8-H18 6° | 0.209
- 5: O1-S2-O4-C5 37°; S2-O4-C5-B6 -64°; O4-C5-B6-O7 -47°; C5-B6-O7-H17 175°; C5-B6-O8-H18 176° | 0.256

O=S(=O)(OCC1CCC1)c1ccccc1:

- 1: O1-S2-O4-C5 -42°; S2-O4-C5-C6 -165°; O4-C5-C6-C7 -51°; O1-S2-C10-C11 5° | 0.000
- 2: O1-S2-O4-C5 173°; S2-O4-C5-C6 163°; O4-C5-C6-C7 -172°; O1-S2-C10-C11 -140° | 0.001
- 3: O1-S2-O4-C5 173°; S2-O4-C5-C6 163°; O4-C5-C6-C7 -71°; O1-S2-C10-C11 -142° | 0.009
- 4: O1-S2-O4-C5 172°; S2-O4-C5-C6 167°; O4-C5-C6-C7 50°; O1-S2-C10-C11 40° | 0.025
- 5: O1-S2-O4-C5 -43°; S2-O4-C5-C6 129°; O4-C5-C6-C7 -175°; O1-S2-C10-C11 -171° | 0.031

O=S(=O)(OCCF)c1ccccc1:

- 1: O1-S2-O4-C5 171°; S2-O4-C5-C6 174°; O4-C5-C6-F7 -70°; O1-S2-C8-C9 -141° | 0.000
- 2: O1-S2-O4-C5 40°; S2-O4-C5-C6 -93°; O4-C5-C6-F7 -174°; O1-S2-C8-C9 -7° | 0.034
- 3: O1-S2-O4-C5 -72°; S2-O4-C5-C6 -178°; O4-C5-C6-F7 69°; O1-S2-C8-C9 -13° | 0.052
- 4: O1-S2-O4-C5 -72°; S2-O4-C5-C6 -97°; O4-C5-C6-F7 -67°; O1-S2-C8-C9 157° | 0.056

O=S(=O)(OCO)c1ccccc1:

- 1: O1-S2-O4-C5 -33°; S2-O4-C5-O6 81°; O4-C5-O6-H15 -68°; O1-S2-C7-C8 -172°; hydrogen bond O6-H···O1 2.15 Å | 0.000
- 2: O1-S2-O4-C5 109°; S2-O4-C5-O6 76°; O4-C5-O6-H15 -74°; O1-S2-C7-C8 -2°; hydrogen bond O6-H···O3 2.12 Å | 0.033
- 3: O1-S2-O4-C5 96°; S2-O4-C5-O6 81°; O4-C5-O6-H15 -72°; O1-S2-C7-C8 -173°; hydrogen bond O6-H···O3 2.13 Å | 0.035
- 4: O1-S2-O4-C5 169°; S2-O4-C5-O6 172°; O4-C5-O6-H15 70°; O1-S2-C7-C8 37° | 0.139

O=S(=O)(OCOc1ccccc1)c1ccccc1:

- 1: O1-S2-O4-C5 -34°; S2-O4-C5-O6 -69°; O4-C5-O6-C7 -65°; C5-O6-C7-C8 -1°; O1-S2-C13-C14 -178° | 0.000
- 2: O1-S2-O4-C5 175°; S2-O4-C5-O6 147°; O4-C5-O6-C7 -71°; C5-O6-C7-C8 -70°; O1-S2-C13-C14 -139° | 0.116
- 3: O1-S2-O4-C5 65°; S2-O4-C5-O6 -158°; O4-C5-O6-C7 76°; C5-O6-C7-C8 -2°; O1-S2-C13-C14 -154° | 0.161
- 4: O1-S2-O4-C5 -164°; S2-O4-C5-O6 -80°; O4-C5-O6-C7 166°; C5-O6-C7-C8 12°; O1-S2-C13-C14 -34° | 0.164

Brc1ncccc1C1CCC1:

- 1: C6-C7-C8-C9 5° | 0.000
- 2: C6-C7-C8-C9 -1° | 0.049
- 3: C6-C7-C8-C9 -123° | 0.112